**Computed molecules in contact (gas phase, best geometry found, against the relaxed molecules far apart, ±0.1 kcal/mol)**

{"pair": "CC(=O)[C@@H](O)F with CF", "energy_gained_on_contact_kcal_per_mol": 4.9, "closest_contact": "H···F 2.57 Å"}

16
CC(=O)[C@@H](O)F and CF, energy gained on contact 4.9 kcal/mol
C -0.402 2.044 0.370
C 0.563 0.906 0.372
O 1.533 0.827 -0.349
C 0.333 -0.217 1.393
O 1.174 -1.259 1.166
F 0.592 0.374 2.630
H -1.357 1.681 -0.011
H -0.561 2.395 1.388
H -0.035 2.846 -0.260
H -0.695 -0.567 1.425
H 1.916 -0.897 0.658
C -0.574 -1.679 -1.795
F -1.269 -0.707 -1.078
H 0.184 -2.102 -1.144
H -1.283 -2.441 -2.107
H -0.118 -1.204 -2.658